## Conformers, calculated (gas phase, atoms numbered as in the SMILES, hydrogens last, machine-learned potential, ±0.4 kJ/mol)

### C[Si](C)(C)n1cc(/N=C/c2nc3c(o2)OCC3)cn1

| conformer | shape | relative energy (kJ/mol) |
| --- | --- | --- |
| 1 | C1-Si2-N5-C6 -2°; C6-C7-N8-C9 23°; N8-C9-C10-N11 180° | 0.00 |
| 2 | C1-Si2-N5-C6 4°; C6-C7-N8-C9 -179°; N8-C9-C10-N11 0° | 6.05 |
| 3 | C1-Si2-N5-C6 120°; C6-C7-N8-C9 24°; N8-C9-C10-N11 2° | 10.38 |
| 4 | C1-Si2-N5-C6 -56°; C6-C7-N8-C9 173°; N8-C9-C10-N11 -1° | 11.31 |

### CC(=O)Nc1cccnc1CF

| conformer | shape | relative energy (kJ/mol) |
| --- | --- | --- |
| 1 | C1-C2-N4-C5 180°; C2-N4-C5-C6 -18°; N9-C10-C11-F12 -130° | 0.00 |
| 2 | C1-C2-N4-C5 -2°; C2-N4-C5-C6 -45°; N9-C10-C11-F12 -122° | 15.65 |
| 3 | C1-C2-N4-C5 -177°; C2-N4-C5-C6 -129°; N9-C10-C11-F12 -139° | 16.82 |
| 4 | C1-C2-N4-C5 171°; C2-N4-C5-C6 -122°; N9-C10-C11-F12 -46° | 22.47 |
| 5 | C1-C2-N4-C5 179°; C2-N4-C5-C6 1°; N9-C10-C11-F12 1° | 27.50 |

### c1ccc2c(c1)CC(NC[C@H]1CCCNC1)C2

| conformer | shape | relative energy (kJ/mol) |
| --- | --- | --- |
| 1 | C7-C8-N9-C10 -55°; C8-N9-C10-C11 -68°; N9-C10-C11-C12 -178°; C10 on C11 equatorial | 0.00 |
| 2 | C7-C8-N9-C10 -173°; C8-N9-C10-C11 178°; N9-C10-C11-C12 -65°; C10 on C11 equatorial | 1.90 |
| 3 | C7-C8-N9-C10 -174°; C8-N9-C10-C11 175°; N9-C10-C11-C12 61°; C10 on C11 equatorial | 2.09 |
| 4 | C7-C8-N9-C10 -70°; C8-N9-C10-C11 -176°; N9-C10-C11-C12 171°; C10 on C11 equatorial | 2.66 |
| 5 | C7-C8-N9-C10 -62°; C8-N9-C10-C11 -175°; N9-C10-C11-C12 172°; C10 on C11 equatorial | 2.88 |

### O=C(N[C@H]1CC[C@H]2CCCCC[C@H]2NC1)c1ccccc1

| conformer | shape | relative energy (kJ/mol) |
| --- | --- | --- |
| 1 | O1-C2-N3-C4 6°; C2-N3-C4-C5 91°; O1-C2-C16-C17 -17° | 0.00 |
| 2 | O1-C2-N3-C4 -3°; C2-N3-C4-C5 160°; O1-C2-C16-C17 -160° | 10.90 |
| 3 | O1-C2-N3-C4 -3°; C2-N3-C4-C5 151°; O1-C2-C16-C17 23° | 17.62 |
| 4 | O1-C2-N3-C4 -1°; C2-N3-C4-C5 148°; O1-C2-C16-C17 156° | 18.58 |
| 5 | O1-C2-N3-C4 -3°; C2-N3-C4-C5 -73°; O1-C2-C16-C17 -24° | 22.13 |

### O=C(N[C@H]1CC[C@H]2CCCCC[C@@H]2NC1)c1ccccc1

| conformer | shape | relative energy (kJ/mol) |
| --- | --- | --- |
| 1 | O1-C2-N3-C4 0°; C2-N3-C4-C5 155°; O1-C2-C16-C17 -23° | 0.00 |
| 2 | O1-C2-N3-C4 -2°; C2-N3-C4-C5 -60°; O1-C2-C16-C17 -152° | 3.46 |
| 3 | O1-C2-N3-C4 -3°; C2-N3-C4-C5 -59°; O1-C2-C16-C17 -154° | 5.97 |
| 4 | O1-C2-N3-C4 -2°; C2-N3-C4-C5 145°; O1-C2-C16-C17 -23° | 10.23 |
| 5 | O1-C2-N3-C4 -5°; C2-N3-C4-C5 161°; O1-C2-C16-C17 23° | 13.21 |

### CC(=O)CC1=C[C@H](c2ccncc2)C1

| conformer | shape | relative energy (kJ/mol) |
| --- | --- | --- |
| 1 | C1-C2-C4-C5 173°; C2-C4-C5-C6 108°; C6-C7-C8-C9 -50° | 0.00 |
| 2 | C1-C2-C4-C5 -86°; C2-C4-C5-C6 113°; C6-C7-C8-C9 -46° | 3.03 |
| 3 | C1-C2-C4-C5 -176°; C2-C4-C5-C6 -117°; C6-C7-C8-C9 -35° | 3.22 |
| 4 | C1-C2-C4-C5 86°; C2-C4-C5-C6 -115°; C6-C7-C8-C9 -35° | 3.38 |
| 5 | C1-C2-C4-C5 -69°; C2-C4-C5-C6 123°; C6-C7-C8-C9 160° | 3.59 |